# Deprotonation enthalpies of O=C(NCCc1ccccc1)OCCl, calculated (gas phase, 298.15 K, ±0.03 eV)

ion formed	atom	deprotonation enthalpy (eV)
O=C([N-]CCc1ccccc1)OCCl	N	15.135